# Acidities (calculated, gas phase, 298.15 K, ±0.6 kcal/mol)

## C=Cc1nc2ccc(N(C)C)cc2[nH]1

{"ion_formed": "C=Cc1nc2ccc(N(C)C)cc2[n-]1", "atom": "N", "deprotonation_enthalpy_kcal_per_mol": 339.4}

## C=Cc1nc2ccc(N)cc2[nH]1

{"ion_formed": "C=Cc1nc2ccc(N)cc2[n-]1", "atom": "N", "deprotonation_enthalpy_kcal_per_mol": 340.9}
{"ion_formed": "C=Cc1nc2ccc([NH-])cc2[nH]1", "atom": "N", "deprotonation_enthalpy_kcal_per_mol": 360.6}